Calculated isomers (gas phase, 298.15 K)

**C15H19F2N3O4 (±1 kcal/mol)**

isomer,relative enthalpy (kcal/mol)
CO[C@H](CO)[C@H]1CC[C@@](C#N)(NC(=O)c2cc(C(F)F)on2)[C@@H]1C,0.0
O=C(Nc1cc(OC2COOC2)nnc1C(F)F)C1CCCCC1,34.1

**C8H18Si (±0.4 kcal/mol)**

isomer,relative enthalpy (kcal/mol)
CC/C=C(\C)[Si](C)(C)C,10.8
CC[C@@H]1CC[C@@H]([SiH3])CC1,23.2
C[Si](C)(C)C1CCCC1,0.0
CC[C@H]1C[C@@H]1[Si](C)(C)C,16.1

**C10H10FNO (±0.2 kcal/mol)**

isomer,relative enthalpy (kcal/mol)
CC(=O)[C@H]1N[C@H]1c1ccc(F)cc1,3.4
CC(=O)[C@H]1N[C@@H]1c1ccc(F)cc1,0.0

**C5H6BrF3O (±0.2 kcal/mol)**

isomer,relative enthalpy (kcal/mol)
FC(F)(F)C[C@H](Br)[C@H]1CO1,0.0
FC(F)(F)C[C@H](Br)[C@@H]1CO1,0.0